## Enthalpies of homolysis (calculated, isolated molecules, 298.15 K, from a machine-learned potential, ±0.4 kcal/mol)

### C[SiH2]CC(C)=O

bond: radicals formed; enthalpy of homolysis (kcal/mol)
C-Si: methyl radical, [CH3] + CC(=O)C[SiH2]; 91.1
C-Si: C[SiH2] + [CH2]C(C)=O; 84.9
C-C: [CH2][SiH2]C + acetyl radical, C[C]=O; 83.6
C-C: C[SiH2]C[C]=O + methyl radical, [CH3]; 84.2
C-H: [CH2][SiH2]CC(C)=O + hydrogen atom, [H]; 101.4
Si-H: C[SiH]CC(C)=O + hydrogen atom, [H]; 92.9
C-H: C[SiH2][CH]C(C)=O + hydrogen atom, [H]; 94.8
C-H: [CH2]C(=O)C[SiH2]C + hydrogen atom, [H]; 96.5

### C[SiH2]CCO

C-Si: methyl radical, [CH3] + OCC[SiH2]; 90.6
C-Si: C[SiH2] + [CH2]CO; 87.9
C-C: [CH2][SiH2]C + [CH2]O; 83.9
C-O: [CH2]C[SiH2]C + hydroxyl radical, [OH]; 92.0
C-H: [CH2][SiH2]CCO + hydrogen atom, [H]; 101.2
Si-H: C[SiH]CCO + hydrogen atom, [H]; 93.6
C-H: C[SiH2][CH]CO + hydrogen atom, [H]; 98.5
C-H: C[SiH2]C[CH]O + hydrogen atom, [H]; 93.7
O-H: C[SiH2]CC[O] + hydrogen atom, [H]; 105.9

### C[SiH2]CCl

C-Si: methyl radical, [CH3] + [SiH2]CCl; 90.9
C-Si: C[SiH2] + [CH2]Cl; 85.5
C-Cl: [CH2][SiH2]C + chlorine atom, [Cl]; 80.8
C-H: [CH2][SiH2]CCl + hydrogen atom, [H]; 101.6
Si-H: C[SiH]CCl + hydrogen atom, [H]; 93.0
C-H: C[SiH2][CH]Cl + hydrogen atom, [H]; 94.5